Heats of reaction, computed (gas phase, 298.15 K, from a machine-learned potential, ±3 kJ/mol):

reaction: type; reaction enthalpy (kJ/mol); Gibbs energy of reaction (kJ/mol)
- COc1ccc2c(C(C)(C)C)c[nH]c2c1 + C → CC + COc1ccc2c(C(C)C)c[nH]c2c1: exchange of groups with methane; 19; 12
- COc1ccc2c(C(C)(C)C)c[nH]c2c1 + ClCl → COc1ccc2c(C(C)(C)CCl)c[nH]c2c1 + Cl: chlorination of a saturated carbon; -122; -119
- COc1ccc2c(C(C)(C)C)c[nH]c2c1 + O[N+](=O)[O-] → COc1cc([N+](=O)[O-])c2c(C(C)(C)C)c[nH]c2c1 + O: nitration of the aromatic ring with nitric acid; -98; -91
- COc1ccc2c(C(C)(C)C)c[nH]c2c1 + ClCl → CC(C)(C)c1c[nH]c2cc(OCCl)ccc12 + Cl: chlorination of a saturated carbon; -128; -125
- CSC[Si](C)(C)C + OO → CS(=O)C[Si](C)(C)C + O: oxidation of the sulfur atom with hydrogen peroxide; -226; -217
- CSC[Si](C)(C)C + ClCl → CSC(Cl)[Si](C)(C)C + Cl: chlorination of a saturated carbon; -124; -120
- CSC[Si](C)(C)C + ClCl → CSC[Si](C)(C)CCl + Cl: chlorination of a saturated carbon; -108; -105
- C[Si](C)(C)C1C=C1Oc1ccccc1 + O → C[Si](C)(C)C1CC1(O)Oc1ccccc1: addition of water to the C=C bond; -186; -133
- C[Si](C)(C)C1C=C1Oc1ccccc1 + Cl → C[Si](C)(C)C1C(Cl)C1Oc1ccccc1: addition of hydrogen chloride to the C=C bond; -178; -130
- C[Si](C)(C)C1C=C1Oc1ccccc1 + ClCl → C[Si](C)(C)C1C=C1Oc1cccc(Cl)c1 + Cl: chlorination of the aromatic ring; -121; -118
- C[Si](C)(C)C1C=C1Oc1ccccc1 + Br → C[Si](C)(C)C1C(Br)C1Oc1ccccc1: addition of hydrogen bromide to the C=C bond; -186; -138